**Acidities (computed, isolated molecules, 298.15 K, ±2 kJ/mol)**

**CCCNS(=O)(=O)CC**

ion formed: atom | deprotonation enthalpy (kJ/mol)
- CCC[N-]S(=O)(=O)CC: N | 1451.3
- C[CH-]S(=O)(=O)NCCC: C | 1550.6

**CC(C)(C)N1CCC(C(=O)O)CC1**

- CC(C)(C)N1CCC(C(=O)[O-])CC1: O | 1436.4
- CC(C)(C)N1CC[C-](C(=O)O)CC1: C | 1538.8

**NC(=O)c1ccc(C2CC2)o1**

- [NH-]C(=O)c1ccc(C2CC2)o1: N | 1495.8

**CS(=O)(=O)C(Br)CC(F)F**

- CS(=O)(=O)[C-](Br)CC(F)F: C | 1463.9
- [CH2-]S(=O)(=O)C(Br)CC(F)F: C | 1469.2

**CC(C)c1ccc2nc(C(C)C)[nH]c2c1**

- CC(C)c1ccc2nc(C(C)C)[n-]c2c1: N | 1426.1

**OC1CN(Br)CCO1**

- [O-]C1CN(Br)CCO1: O | 1490.0

**COc1ccc(CC(=O)C(=O)CC#N)cc1**

- COc1ccc(CC(=O)C(=O)[CH-]C#N)cc1: C | 1362.1
- COc1ccc([CH-]C(=O)C(=O)CC#N)cc1: C | 1375.8

**COC(=O)c1ccc(S(C)(=O)=O)cc1S**

- COC(=O)c1ccc(S(C)(=O)=O)cc1[S-]: S | 1371.7
- [CH2-]S(=O)(=O)c1ccc(C(=O)OC)c(S)c1: C | 1490.8